Computed dissociation curves (gas phase, molecules kept rigid in the shapes that they have in contact, zero with the same shapes far apart, ±0.4 kJ/mol)

CC=C=CCN and benzene (c1ccccc1), C···C

distance (Å): energy (kJ/mol)
3.17: -9.7
3.37: -17.0
3.57: -18.7
3.77: -17.7
3.97: -15.6
4.27: -12.1
4.57: -9.1
5.07: -5.6
5.57: -3.4
6.57: -1.4
7.57: -0.7
9.57: -0.2

C#C[C@@H]1CS1 and bromomethane (CBr), H···Br

2.52: -8.2
2.72: -14.5
2.92: -15.9
3.12: -15.1
3.32: -13.3
3.62: -10.4
3.92: -7.9
4.42: -4.9
4.92: -3.1
5.92: -1.3
6.92: -0.7
8.92: -0.2

ethylene (C=C) and nitrogen (N#N), C···N

3.24: -0.4
3.44: -2.4
3.64: -2.8
3.84: -2.5
4.04: -2.1
4.34: -1.5
4.64: -1.0
5.14: -0.5
5.64: -0.3
6.64: -0.1
7.64: 0.0
9.64: 0.0

bromomethane (CBr) and chlorine (ClCl), Br···Cl

2.84: -4.1
3.04: -10.2
3.24: -11.6
3.44: -10.8
3.64: -9.3
3.94: -6.9
4.24: -4.9
4.74: -2.8
5.24: -1.5
6.24: -0.5
7.24: -0.2
9.24: 0.0